## Reaction thermochemistry, computed (gas phase, 298.15 K, from a machine-learned potential, ±3 kJ/mol)

| reaction | type | ΔH (kJ/mol) |
| --- | --- | --- |
| O=[N+]([O-])c1cc(C(F)(F)F)ccn1 + 3 hydrogen ([H][H]) = Nc1cc(C(F)(F)F)ccn1 + 2 water (O) | reduction of the nitro group with hydrogen | -502.8 |
| O=[N+]([O-])c1cc(C(F)(F)F)ccn1 + methane (C) = Cc1ccnc([N+](=O)[O-])c1 + fluoroform (FC(F)F) | exchange of groups with methane | 2.4 |
| O=[N+]([O-])c1cc(C(F)(F)F)ccn1 + chlorine (ClCl) = O=[N+]([O-])c1nccc(C(F)(F)F)c1Cl + hydrogen chloride (Cl) | chlorination of the aromatic ring | -86.0 |
| O=[N+]([O-])c1cc(C(F)(F)F)ccn1 + nitric acid (O[N+](=O)[O-]) = O=[N+]([O-])c1cc(C(F)(F)F)c([N+](=O)[O-])cn1 + water (O) | nitration of the aromatic ring with nitric acid | -74.4 |
| Brc1ccsc1 + hydrogen chloride (Cl) = Clc1ccsc1 + hydrogen bromide (Br) | exchange of bromine for chlorine | 6.0 |
| Brc1ccsc1 + chlorine (ClCl) = Clc1cc(Br)cs1 + hydrogen chloride (Cl) | chlorination of the aromatic ring | -103.6 |
| Brc1ccsc1 + nitric acid (O[N+](=O)[O-]) = O=[N+]([O-])c1cc(Br)cs1 + water (O) | nitration of the aromatic ring with nitric acid | -104.6 |
| Brc1ccsc1 + chlorine (ClCl) = Clc1cscc1Br + hydrogen chloride (Cl) | chlorination of the aromatic ring | -110.5 |
| CC1OCCCS1 + chlorine (ClCl) = CC1OCC(Cl)CS1 + hydrogen chloride (Cl) | chlorination of a saturated carbon | -130.4 |
| CC1OCCCS1 + hydrogen peroxide (OO) = CC1OCCCS1=O + water (O) | oxidation of the sulfur atom with hydrogen peroxide | -212.9 |
| CC1OCCCS1 + chlorine (ClCl) = CC1OCCC(Cl)S1 + hydrogen chloride (Cl) | chlorination of a saturated carbon | -123.8 |
| Nc1ccc(CCC2CO2)cc1 + methane (C) = methyloxirane (CC1CO1) + CCc1ccc(N)cc1 | exchange of groups with methane | 14.4 |
| Nc1ccc(CCC2CO2)cc1 + chlorine (ClCl) = Nc1ccc(CCC2CO2)c(Cl)c1 + hydrogen chloride (Cl) | chlorination of the aromatic ring | -127.9 |
| Nc1ccc(CCC2CO2)cc1 + chlorine (ClCl) = Nc1ccc(CCC2OC2Cl)cc1 + hydrogen chloride (Cl) | chlorination of a saturated carbon | -131.9 |
| Nc1ccc(CCC2CO2)cc1 + water (O) = Nc1ccc(CCC(O)CO)cc1 | opening of the epoxide with water | -95.2 |
| OCSCCc1ccccc1 + chlorine (ClCl) = OCSCC(Cl)c1ccccc1 + hydrogen chloride (Cl) | chlorination of a saturated carbon | -126.1 |
| OCSCCc1ccccc1 + hydrogen peroxide (OO) = O=S(CO)CCc1ccccc1 + water (O) | oxidation of the sulfur atom with hydrogen peroxide | -219.8 |
| OCSCCc1ccccc1 + nitric acid (O[N+](=O)[O-]) = O=[N+]([O-])c1cccc(CCSCO)c1 + water (O) | nitration of the aromatic ring with nitric acid | -127.8 |
| OCSCCc1ccccc1 + nitric acid (O[N+](=O)[O-]) = O=[N+]([O-])c1ccccc1CCSCO + water (O) | nitration of the aromatic ring with nitric acid | -117.0 |
| C=Cc1ccc(OC)o1 + hydrogen chloride (Cl) = COc1ccc(C(C)Cl)o1 | addition of hydrogen chloride to the C=C bond | -50.6 |
| C=Cc1ccc(OC)o1 + nitric acid (O[N+](=O)[O-]) = C=Cc1cc([N+](=O)[O-])c(OC)o1 + water (O) | nitration of the aromatic ring with nitric acid | -110.7 |
| C=Cc1ccc(OC)o1 + chlorine (ClCl) = C=Cc1oc(OC)cc1Cl + hydrogen chloride (Cl) | chlorination of the aromatic ring | -113.7 |
| C=Cc1ccc(OC)o1 + methane (C) = ethylene (C=C) + COc1ccc(C)o1 | exchange of groups with methane | 34.1 |